## Vibrations, computed (gas phase, harmonic)

### FC(F)(F)c1[nH]ccc1NOC[C@H]1CCCNCC1, C12H18F3N3O

Frequencies (harmonic, cm-1): 16, 18, 22, 33, 69, 94, 125, 141, 149, 174, 204, 243, 264, 290, 301, 347, 365, 376, 401, 414, 432, 445, 506, 517, 545, 556, 590, 615, 644, 687, 704, 716, 749, 763, 787, 811, 853, 862, 871, 892, 920, 922, 925, 967, 980, 1040, 1043, 1054, 1083, 1087, 1098, 1104, 1132, 1138, 1151, 1157, 1193, 1202, 1232, 1238, 1252, 1267, 1278, 1296, 1317, 1331, 1343, 1356, 1361, 1379, 1389, 1396, 1406, 1407, 1414, 1451, 1480, 1483, 1491, 1492, 1499, 1501, 1505, 1514, 1517, 1547, 1640, 3005, 3008, 3011, 3022, 3025, 3027, 3029, 3051, 3058, 3069, 3073, 3082, 3086, 3269, 3287, 3524, 3544, 3687
Zero-point energy: 804.1 kJ/mol
Entropy at 298.15 K (vibrations below 60 cm^-1 counted as 60): 572.2 J/(mol K)
Rotational constants (GHz): 0.671, 0.164, 0.148

### C#Cc1nc([P@](C)C[N+](=O)[O-])n[nH]1, C6H7N4O2P

Frequencies (harmonic, cm-1): 29, 42, 64, 102, 120, 141, 174, 180, 200, 262, 316, 344, 430, 454, 473, 528, 572, 589, 638, 648, 690, 704, 717, 728, 747, 791, 850, 920, 930, 952, 999, 1067, 1165, 1209, 1258, 1266, 1330, 1339, 1395, 1412, 1443, 1448, 1458, 1474, 1551, 1600, 2190, 3047, 3102, 3142, 3145, 3182, 3459, 3664
Zero-point energy: 363.0 kJ/mol
Entropy at 298.15 K (vibrations below 60 cm^-1 counted as 60): 478.0 J/(mol K)
Rotational constants (GHz): 1.384, 0.450, 0.404